**Electron affinities of radicals, calculated (gas phase, 298.15 K, machine-learned potential, ±0.6 kcal/mol)**

radical: anion | electron affinity (kcal/mol)
CN(C)c1cc([O])cc([N+](=O)[O-])c1: CN(C)c1cc([O-])cc([N+](=O)[O-])c1 | 66.1
CN(C)c1cc(Cl)cc(C([O])=O)c1: CN(C)c1cc(Cl)cc(C(=O)[O-])c1 | 85.8